## Computed bond dissociation enthalpy by substituent (gas phase, 298.15 K, from a machine-learned potential, ±3 kJ/mol)

substituent: molecule; product; bond dissociation enthalpy (kJ/mol)
- formyl: CC(=O)NC(C=O)NC(=O)c1ccccc1; CC(=O)N[CH]C=O + [NH]C(=O)c1ccccc1; 326.1
- carboxy: CC(=O)NC(NC(=O)c1ccccc1)C(=O)O; CC(=O)N[CH]C(=O)O + [NH]C(=O)c1ccccc1; 343.0
- mercapto: CC(=O)NC(S)NC(=O)c1ccccc1; CC(=O)N[CH]S + [NH]C(=O)c1ccccc1; 368.5
- trifluoromethyl: CC(=O)NC(NC(=O)c1ccccc1)C(F)(F)F; CC(=O)N[CH]C(F)(F)F + [NH]C(=O)c1ccccc1; 373.1
- hydroxy: CC(=O)NC(O)NC(=O)c1ccccc1; CC(=O)N[CH]O + [NH]C(=O)c1ccccc1; 393.0